# Torsional energies (computed, gas phase, the rest relaxed at each angle, atoms numbered as in the SMILES, hydrogens last, from a machine-learned potential, ±0.1 kcal/mol)

## C[Si](C)(C)C=N

C1-Si2-C5-N6 angle (degrees)  relative energy (kcal/mol)
-165                          0.3
-150                          0.2
-135                          0.1
-120                          0.0
-105                          0.1
-90                           0.2
-75                           0.3
-60                           0.4
-45                           0.4
-30                           0.2
-15                           0.1
0                             0.0
15                            0.1
30                            0.2
45                            0.4
60                            0.4
75                            0.3
90                            0.2
105                           0.1
120                           0.0
135                           0.1
150                           0.2
165                           0.3
180                           0.4

## O=C1NC(=O)[C@@H](c2ccccc2)[C@@H]1O

C4-C6-C7-C8 angle (degrees)  relative energy (kcal/mol)
-165                         0.1
-150                         0.0
-135                         0.0
-120                         0.2
-105                         0.6
-90                          1.0
-75                          1.1
-60                          0.7
-45                          0.3
-30                          0.2
-15                          0.2
0                            0.2
15                           0.1
30                           0.0
45                           0.0
60                           0.2
75                           0.6
90                           1.0
105                          1.1
120                          0.7
135                          0.4
150                          0.2
165                          0.2
180                          0.2

## Cc1ccc(CN=C=N)cc1

C5-C6-N7-C8 angle (degrees)  relative energy (kcal/mol)
-165                         1.1
-150                         1.0
-135                         0.9
-120                         1.1
-105                         0.9
-90                          0.9
-75                          0.7
-60                          0.5
-45                          0.3
-30                          0.1
-15                          0.0
0                            0.0
15                           0.0
30                           0.1
45                           0.3
60                           0.5
75                           0.7
90                           0.9
105                          0.9
120                          1.1
135                          0.9
150                          1.0
165                          1.1
180                          1.2